Calculated tautomeric equilibria (isolated molecules, 298.15 K, ±0.02 eV)

{"tautomer_a": "O=C(CO)ON=CF", "tautomer_b": "OC=C(O)ON=CF", "delta_h_a_to_b_ev": 0.947, "delta_g_a_to_b_ev": 0.957, "b_at_equilibrium": "<1"}
{"tautomer_a": "O=C(CO)ON=CF", "tautomer_b": "O=CC(O)ON=CF", "delta_h_a_to_b_ev": 0.543, "delta_g_a_to_b_ev": 0.548, "b_at_equilibrium": "<1"}
{"tautomer_a": "CC(C)(C)CC(=O)OCBr", "tautomer_b": "CC(C)(C)C=C(O)OCBr", "delta_h_a_to_b_ev": 1.190, "delta_g_a_to_b_ev": 1.184, "b_at_equilibrium": "<1"}
{"tautomer_a": "O=C(CC(=O)[N+](=O)[O-])C1CC1", "tautomer_b": "O=C(C=C(O)C1CC1)[N+](=O)[O-]", "delta_h_a_to_b_ev": -0.067, "delta_g_a_to_b_ev": -0.028, "b_at_equilibrium": 75}
{"tautomer_a": "O=C(CC(=O)[N+](=O)[O-])C1CC1", "tautomer_b": "O=[N+]([O-])C(O)=CC(O)=C1CC1", "delta_h_a_to_b_ev": 1.104, "delta_g_a_to_b_ev": 1.121, "b_at_equilibrium": "<1"}
{"tautomer_a": "O=C(CC(=O)[N+](=O)[O-])C1CC1", "tautomer_b": "O=C(CC(O)=C1CC1)[N+](=O)[O-]", "delta_h_a_to_b_ev": 0.955, "delta_g_a_to_b_ev": 0.947, "b_at_equilibrium": "<1"}
{"tautomer_a": "O=C(CC(=O)[N+](=O)[O-])C1CC1", "tautomer_b": "O=C(C=C(O)[N+](=O)[O-])C1CC1", "delta_h_a_to_b_ev": 0.032, "delta_g_a_to_b_ev": 0.082, "b_at_equilibrium": 4}